## Conformers, calculated (isolated molecules, atoms numbered as in the SMILES, hydrogens last, ±0.4 kJ/mol)

### CNc1cc2nc(C(N)=O)nnc2cc1NO/C=C/[C@H]1CCCO1

conformer: shape, ΔE (kJ/mol)
- 1: C1-N2-C3-C4 9°; N6-C7-C8-N9 -179°; C7-C8-N9-H30 -178°; C14-C15-N16-O17 11°; C15-N16-O17-C18 -94°, 0.0
- 2: C1-N2-C3-C4 0°; N6-C7-C8-N9 -179°; C7-C8-N9-H30 -179°; C14-C15-N16-O17 111°; C15-N16-O17-C18 137°, 0.0
- 3: C1-N2-C3-C4 9°; N6-C7-C8-N9 -179°; C7-C8-N9-H30 -179°; C14-C15-N16-O17 10°; C15-N16-O17-C18 -102°, 5.0
- 4: C1-N2-C3-C4 8°; N6-C7-C8-N9 0°; C7-C8-N9-H30 0°; C14-C15-N16-O17 11°; C15-N16-O17-C18 -99°, 15.0
- 5: C1-N2-C3-C4 8°; N6-C7-C8-N9 -1°; C7-C8-N9-H30 -180°; C14-C15-N16-O17 11°; C15-N16-O17-C18 -101°, 15.3

### CN(C)/C=C/[C@H]1NCC[C@H](C(C)(C)C)[C@@]1(O)S

- 1: C1-N2-C4-C5 9°; C4-C5-C6-N7 134°; C9-C10-C11-C12 35°; C10-C15-O16-H42 -176°; C10-C15-S17-H43 89°; C5 on C6 equatorial; C11 on C10 axial; O16 on C15 equatorial; S17 on C15 axial, 0.0
- 2: C1-N2-C4-C5 9°; C4-C5-C6-N7 134°; C9-C10-C11-C12 -86°; C10-C15-O16-H42 -174°; C10-C15-S17-H43 -80°; C5 on C6 equatorial; C11 on C10 axial; O16 on C15 equatorial; S17 on C15 axial, 2.0
- 3: C1-N2-C4-C5 -9°; C4-C5-C6-N7 125°; C9-C10-C11-C12 152°; C10-C15-O16-H42 -173°; C10-C15-S17-H43 -81°; C5 on C6 equatorial; C11 on C10 axial; O16 on C15 equatorial; S17 on C15 axial, 2.6
- 4: C1-N2-C4-C5 8°; C4-C5-C6-N7 26°; C9-C10-C11-C12 157°; C10-C15-O16-H42 -89°; C10-C15-S17-H43 176°; C5 on C6 axial; C11 on C10 equatorial; O16 on C15 axial; S17 on C15 equatorial; hydrogen bond O16-H···N7 2.02 Å, 7.7
- 5: C1-N2-C4-C5 10°; C4-C5-C6-N7 -20°; C9-C10-C11-C12 151°; C10-C15-O16-H42 171°; C10-C15-S17-H43 94°; C5 on C6 equatorial; C11 on C10 axial; O16 on C15 equatorial; S17 on C15 axial, 12.2

### C=C[C@H](C#N)N/C=C/c1ccc(F)cc1

- 1: C1-C2-C3-C4 5°; C2-C3-N6-C7 -172°; C3-N6-C7-C8 12°; C7-C8-C9-C10 -164°, 0.0
- 2: C1-C2-C3-C4 2°; C2-C3-N6-C7 -169°; C3-N6-C7-C8 -140°; C7-C8-C9-C10 -156°, 2.1
- 3: C1-C2-C3-C4 141°; C2-C3-N6-C7 -171°; C3-N6-C7-C8 8°; C7-C8-C9-C10 153°, 3.2
- 4: C1-C2-C3-C4 -1°; C2-C3-N6-C7 66°; C3-N6-C7-C8 149°; C7-C8-C9-C10 -163°, 4.4
- 5: C1-C2-C3-C4 -111°; C2-C3-N6-C7 -82°; C3-N6-C7-C8 12°; C7-C8-C9-C10 -22°, 8.2

### C[C@H]1C[C@](C)(S)[C@@](OC(F)(F)F)(C(C)(C)CO)O[C@H]1SCF

- 1: C3-C4-S6-H32 -56°; C4-C7-O8-C9 -166°; C7-O8-C9-F10 26°; C4-C7-C13-C14 177°; C7-C13-C16-O17 58°; C1 on C2 axial; C5 on C4 axial; S6 on C4 equatorial; O8 on C7 axial; C13 on C7 equatorial; S20 on C19 equatorial; hydrogen bond O17-H···O18 1.93 Å, 0.0
- 2: C3-C4-S6-H32 160°; C4-C7-O8-C9 -140°; C7-O8-C9-F10 -133°; C4-C7-C13-C14 -170°; C7-C13-C16-O17 84°; C1 on C2 axial; C5 on C4 axial; S6 on C4 equatorial; O8 on C7 axial; C13 on C7 equatorial; S20 on C19 equatorial, 4.8
- 3: C3-C4-S6-H32 172°; C4-C7-O8-C9 -118°; C7-O8-C9-F10 57°; C4-C7-C13-C14 -65°; C7-C13-C16-O17 -81°, 6.1
- 4: C3-C4-S6-H32 175°; C4-C7-O8-C9 -163°; C7-O8-C9-F10 26°; C4-C7-C13-C14 172°; C7-C13-C16-O17 66°; hydrogen bond O17-H···O18 1.97 Å, 9.5

### FC(F)(F)O/C=C/Br

- 1: F1-C2-O5-C6 180°; C2-O5-C6-C7 -179°, 0.0
- 2: F1-C2-O5-C6 -179°; C2-O5-C6-C7 -1°, 4.1

### CC(C)(C)[C@]1(NN)CCCC[C@H]2CCC[C@H]21

- 1: C1-C2-C5-N6 -66°; C2-C5-N6-N7 -72°; C5-N6-N7-H27 26°, 0.0
- 2: C1-C2-C5-N6 40°; C2-C5-N6-N7 46°; C5-N6-N7-H27 -33°, 8.3
- 3: C1-C2-C5-N6 51°; C2-C5-N6-N7 -82°; C5-N6-N7-H27 28°, 10.8
- 4: C1-C2-C5-N6 -70°; C2-C5-N6-N7 171°; C5-N6-N7-H27 100°, 11.8
- 5: C1-C2-C5-N6 -171°; C2-C5-N6-N7 83°; C5-N6-N7-H27 -96°, 15.8